## Geometry, computed (isolated molecules, Å, at the energy minimum)

### C=C[C@]1(/C=N/O)CC[C@](/C=N\O)(CN)CS1, C10H17N3O2S

33
C10H17N3O2S
C 0.5095 -1.7470 0.1074
C 0.3520 1.7256 -1.4824
O -2.0805 3.1182 -0.6167
C -1.0828 0.2997 0.0562
H 0.1335 2.8289 1.6729
H -0.5896 -3.1375 -2.0815
N -1.3540 3.4125 0.5477
C 0.9274 -3.0079 -0.6100
H -0.5819 1.9518 -1.9899
H -1.5667 -1.7342 -0.3866
H -2.7339 3.8211 -0.6252
C 0.3018 -3.5631 -1.6455
C 1.2739 0.8344 0.7161
H 0.9367 3.6752 -1.2357
N -0.7383 -1.9101 2.1809
O -0.6353 -2.3641 3.5055
H 0.6793 -4.4757 -2.0826
N 1.2657 2.8367 -1.6957
H -1.9494 0.6727 -0.4884
H -1.3849 0.1800 1.0962
H 2.1905 2.6320 -1.3441
H 1.1989 -2.5800 2.0561
H 1.0289 0.6378 1.7626
H -1.5047 -2.1663 3.8605
H 1.8172 -3.4834 -0.2096
H 2.0777 1.5728 0.7018
C -0.7089 -1.0704 -0.5144
C -0.4084 2.5826 0.7649
H 0.7844 0.8486 -1.9612
S 1.9813 -0.6524 -0.0149
C 0.0303 1.3613 -0.0165
C 0.3506 -2.1154 1.5569
H -0.5206 -0.9843 -1.5851

Rotational constants (GHz): 0.686, 0.333, 0.283

### C=C[C@]1(/C=N\O)CC[C@](/C=N\O)(CN)CS1, C10H17N3O2S

33
C10H17N3O2S
H -0.0851 1.5112 1.3292
S -2.0383 0.0563 -0.2946
C 1.0984 0.0783 0.2316
H 1.4698 -0.0543 -0.7897
H -1.8060 0.1116 -2.9766
H -0.5072 0.8059 -4.1033
C -1.7185 2.6690 -0.4107
C -0.8837 -1.3281 -0.3488
H -0.5215 -1.4531 -1.3704
H -1.2902 -1.1685 2.1672
C -0.2167 -1.1385 2.0182
H 0.5492 -3.7051 1.8213
C -0.9308 0.7322 -3.1121
N -1.3968 3.8946 -0.5519
N 0.4150 -1.0781 3.1259
O 1.8100 -1.0233 2.9519
H -0.1108 -3.9581 0.3503
H 2.1204 -0.9821 3.8591
H -1.4874 -2.2009 -0.0925
H 2.1736 -2.2187 0.9228
H 1.9660 0.1551 0.8842
C 1.2394 -2.4084 0.4003
N 0.7423 -3.7045 0.8286
C -0.3874 1.4027 -2.0989
H 0.4820 2.0243 -2.2732
H -2.7296 2.5410 -0.0405
O -0.0883 4.0604 -1.0292
C 0.2989 1.3735 0.3167
H -0.0153 5.0158 -1.0808
H 0.9530 2.2170 0.0973
C -0.8848 1.4255 -0.6674
C 0.3098 -1.1869 0.6018
H 1.4707 -2.4658 -0.6658

Rotational constants (GHz): 0.825, 0.315, 0.279

### CC(C)(C)NS(=O)(=O)c1cn[nH]n1, C6H12N4O2S

25
C6H12N4O2S
C 0.2085 -2.7518 1.4351
S 1.1971 -1.1720 -0.7189
H 1.0760 -2.7953 2.0666
H -1.3709 0.3646 0.8507
H 2.1499 1.6096 0.3861
H 1.1582 3.0771 0.4258
N -1.7264 -3.0608 0.7368
C 0.0292 -2.1042 0.2076
H -0.7339 1.8651 1.5372
H -0.1380 0.0092 -1.9942
H -2.6750 -3.3890 0.6963
N -1.2138 -2.3136 -0.2220
C 1.3981 2.1830 -0.1498
H 0.2410 0.3987 1.5897
O 1.4779 -1.9189 -1.8967
H 1.8115 2.4853 -1.1107
N 0.4574 0.1739 -1.1965
H -0.4732 2.4233 -2.1372
H -1.7965 1.5736 -1.3134
O 2.2116 -0.8301 0.2223
H -1.1387 3.0650 -0.6333
C 0.1350 1.3553 -0.3568
C -0.8826 2.1502 -1.1646
C -0.4700 0.9622 0.9875
N -0.9325 -3.3605 1.7523

Rotational constants (GHz): 1.156, 0.560, 0.482

### NC(=O)[C@H](O)c1cncc(CCO)c1, C9H12N2O3

26
C9H12N2O3
H -2.2249 1.0172 -2.0216
C 0.9132 0.2308 -1.7859
H -2.5824 -0.2138 1.4011
H 2.8888 -0.8105 1.9182
H -3.4123 0.5244 0.0296
H -1.6468 1.9868 2.0392
H 1.9989 -3.8389 -0.7879
C 2.3529 -0.6044 0.1097
C -0.0846 -0.0159 0.3660
C 1.0413 -0.1128 -0.4443
C 2.3854 -2.1360 0.2342
C -1.2911 0.3976 -0.1869
H -0.0069 -0.2530 1.4199
C -2.5207 0.5804 0.6547
H 1.7779 0.1978 -2.4410
O 2.5991 -0.0609 1.3752
H -1.7006 3.0292 -0.0059
C -1.3022 0.6969 -1.5522
H -3.4111 2.0256 1.9793
C -2.5129 1.9273 1.3734
H 1.5559 -2.3922 -1.6216
O -2.5330 3.0181 0.4722
H 3.1521 -0.3319 -0.5905
O 2.7595 -2.6460 1.2750
N -0.2336 0.6227 -2.3463
N 2.0382 -2.8386 -0.8636

Rotational constants (GHz): 1.265, 0.381, 0.341

### CO[P@H]CC(N)=O, C3H8NO2P

15
C3H8NO2P
O 1.0537 0.4815 -0.0081
P -0.3550 1.3403 -0.1440
H 2.2404 2.1227 0.4654
C -1.6214 -1.2043 0.0413
H -0.5387 -2.7985 -0.5500
C -1.4653 0.1482 0.7027
H -2.4521 0.6061 0.7500
H 3.0749 0.5859 0.1418
O -2.6889 -1.5875 -0.3962
N -0.4901 -1.9630 0.0061
H 0.3998 -1.5024 0.0995
H -0.7263 0.9724 -1.4653
H -1.0872 0.0406 1.7206
H 2.3997 1.5268 -1.2018
C 2.2564 1.2313 -0.1621

Rotational constants (GHz): 4.470, 1.278, 1.064

### C1CC[C@H]2CCS[C@H]3NCSC[C@]23CC1, C12H21NS2

36
C12H21NS2
H -1.3084 1.2992 -1.6303
H -0.6707 2.4419 1.7650
H 0.9231 2.8035 2.3536
C 0.3512 2.0547 1.8029
C 0.9574 0.6685 -0.4150
H -0.0722 -0.5815 -2.4987
C -2.5764 -1.2301 -2.1814
H -1.7363 0.3806 2.0966
H 3.0702 0.5250 -0.0814
C 2.2169 -0.1566 -0.1287
H -1.6467 1.4844 0.0849
H 0.1361 1.0353 3.6583
H 1.2763 0.2561 2.5900
H 2.1596 -0.6603 0.8353
H -1.4127 -1.6257 0.7557
H -3.4154 -1.8941 -2.3749
C 0.3096 0.7651 2.6145
S -3.1159 -0.0747 -0.8774
H 3.3688 -1.7714 -1.0066
C -0.3345 -0.1886 -0.3980
H 0.3991 2.7354 -0.2227
C 2.4873 -1.1710 -1.2281
C -0.8032 -0.1847 2.1808
S 1.1447 -2.3559 -1.4680
C -1.5161 0.7501 -0.7068
C -0.5499 -0.9733 0.9013
H -1.5900 -2.6101 -1.0657
H 1.0665 0.9906 -1.4608
H 2.6659 -0.6546 -2.1738
C -0.2340 -1.1818 -1.5957
N -1.4055 -2.0006 -1.8527
H -2.3702 -0.6547 -3.0846
H 1.9643 2.3377 0.4083
H 0.3029 -1.6344 1.0527
H -0.9703 -0.9166 2.9740
C 0.9284 1.9927 0.3771

Rotational constants (GHz): 0.595, 0.520, 0.344